# Calculated conformers (gas phase, atoms numbered as in the SMILES, hydrogens last, machine-learned potential, ±0.4 kJ/mol)

## CN(C)CNc1cccc(CO)c1

conformer,shape,relative energy (kJ/mol)
1,C1-N2-C4-N5 -63°; N2-C4-N5-C6 -84°; C4-N5-C6-C7 26°; C9-C10-C11-O12 -136°; C10-C11-O12-H28 56°,0.0
2,C1-N2-C4-N5 173°; N2-C4-N5-C6 -84°; C4-N5-C6-C7 -156°; C9-C10-C11-O12 -41°; C10-C11-O12-H28 -52°,0.2
3,C1-N2-C4-N5 -173°; N2-C4-N5-C6 62°; C4-N5-C6-C7 -169°; C9-C10-C11-O12 142°; C10-C11-O12-H28 -50°,1.1
4,C1-N2-C4-N5 175°; N2-C4-N5-C6 -62°; C4-N5-C6-C7 -11°; C9-C10-C11-O12 120°; C10-C11-O12-H28 -52°,2.0
5,C1-N2-C4-N5 -168°; N2-C4-N5-C6 -90°; C4-N5-C6-C7 151°; C9-C10-C11-O12 -133°; C10-C11-O12-H28 54°,3.8

## CC(=O)N[C@]12CCN[C@H]1[C@H](COc1ccccc1)S[C@H](B(O)O)C2

conformer,shape,relative energy (kJ/mol)
1,C1-C2-N4-C5 173°; C2-N4-C5-C6 173°; C9-C10-C11-O12 163°; C10-C11-O12-C13 -74°; C11-O12-C13-C14 -8°; N4 on C5 equatorial; C6 on C5 axial; N8 on C9 equatorial; C11 on C10 equatorial; B21 on C20 equatorial,0.0
2,C1-C2-N4-C5 -176°; C2-N4-C5-C6 64°; C9-C10-C11-O12 165°; C10-C11-O12-C13 -75°; C11-O12-C13-C14 173°,3.2
3,C1-C2-N4-C5 173°; C2-N4-C5-C6 172°; C9-C10-C11-O12 162°; C10-C11-O12-C13 -74°; C11-O12-C13-C14 172°; N4 on C5 equatorial; C6 on C5 axial; N8 on C9 equatorial; C11 on C10 equatorial; B21 on C20 equatorial,11.8
4,C1-C2-N4-C5 170°; C2-N4-C5-C6 -64°; C9-C10-C11-O12 69°; C10-C11-O12-C13 180°; C11-O12-C13-C14 1°; N4 on C5 equatorial; C6 on C5 axial; N8 on C9 equatorial; C11 on C10 equatorial; B21 on C20 equatorial,15.6